Computed vibrations of O[C@@H]1CC[C@H](S)C[C@H]1O, C6H12O2S (gas phase, harmonic)

Harmonic vibrations (cm^-1): 95, 127, 186, 218, 261, 292, 308, 339, 365, 404, 455, 465, 505, 534, 617, 721, 800, 876, 895, 909, 960, 968, 1053, 1079, 1096, 1104, 1123, 1130, 1183, 1207, 1239, 1262, 1291, 1309, 1330, 1334, 1363, 1377, 1391, 1415, 1427, 1449, 1486, 1495, 1501, 2703, 2970, 3021, 3030, 3041, 3055, 3083, 3086, 3096, 3103, 3801, 3813
Zero-point energy: 112.6 kcal/mol
Entropy at 298.15 K (vibrations below 60 cm^-1 counted as 60): 393.8 J/(mol K)
Rotational constants (GHz): 2.048, 1.018, 0.854